**Proton affinities (computed, gas phase, 298.15 K, machine-learned potential, ±2 kJ/mol)**

**COCCCF**

ion formed	atom	proton affinity (kJ/mol)
C[OH+]CCCF	O	835.8

**COCCCOC(C)=O**

ion formed	atom	proton affinity (kJ/mol)
C[OH+]CCCOC(C)=O	O	898.7
COCCCOC(C)=[OH+]	O	894.5

**COCCCS(C)(=O)=O**

ion formed	atom	proton affinity (kJ/mol)
C[OH+]CCCS(C)(=O)=O	O	891.7
COCCCS(C)(=O)=[OH+]	O	879.3

**COCCCSC**

ion formed	atom	proton affinity (kJ/mol)
C[OH+]CCCSC	O	874.9
COCCC[SH+]C	S	872.4

**COCCCc1ccc(C#N)cc1**

ion formed	atom	proton affinity (kJ/mol)
COCCCc1ccc(C#[NH+])cc1	N	830.5
C[OH+]CCCc1ccc(C#N)cc1	O	826.7

**COCCOc1ccccc1**

ion formed	atom	proton affinity (kJ/mol)
COCC[OH+]c1ccccc1	O	839.9
C[OH+]CCOc1ccccc1	O	838.1

**COCCP(C)C**

ion formed	atom	proton affinity (kJ/mol)
COCC[PH+](C)C	P	978.0
C[OH+]CCP(C)C	O	860.5

**COCCS(C)(=O)=O**

ion formed	atom	proton affinity (kJ/mol)
COCCS(C)(=O)=[OH+]	O	852.5
C[OH+]CCS(C)(=O)=O	O	850.9

**COCC[N+](=O)[O-]**

ion formed	atom	proton affinity (kJ/mol)
C[OH+]CC[N+](=O)[O-]	O	811.7

**COCC[SiH3]**

ion formed	atom	proton affinity (kJ/mol)
C[OH+]CC[SiH3]	O	814.4

**COOCCC(=O)OC**

ion formed	atom	proton affinity (kJ/mol)
COOCCC(=[OH+])OC	O	880.4
COOCCC(=O)[OH+]C	O	810.6

**COOCCC(C)(C)C**

ion formed	atom	proton affinity (kJ/mol)
CO[OH+]CCC(C)(C)C	O	801.6
C[OH+]OCCC(C)(C)C	O	776.7